Distorted molecules, calculated positions (nm), displacements from the relaxed shape (nm), forces (kJ/mol/nm, ±9) and work on the way back, half of force times distance (kJ/mol). Atoms in the order of the SMILES, hydrogens last

C=C[C@H](N/C=C\Oc1ccccc1)N(C)C

atom,x (nm),y (nm),z (nm),dx (nm),dy (nm),dz (nm),Fx (kJ/mol/nm),Fy (kJ/mol/nm),Fz (kJ/mol/nm),work (kJ/mol)
C1,0.1041,0.1640,-0.0843,-0.0040,-0.0037,-0.0048,1261,6425,7619,32.7
C2,0.1121,0.1083,-0.1910,-0.0029,-0.0005,0.0077,2189,-4002,-10297,41.8
C3,0.0484,-0.0226,-0.2419,0.0033,-0.0032,-0.0051,-452,1773,2622,10.3
N4,-0.0276,-0.0792,-0.1224,-0.0063,0.0061,0.0026,3901,-1163,-4099,21.2
C5,-0.1492,-0.0446,-0.0996,0.0011,0.0007,-0.0060,-5103,1408,5617,19.2
C6,-0.1994,-0.0347,0.0381,-0.0010,0.0015,0.0075,3513,-993,-5789,24.2
O7,-0.1067,-0.0705,0.1343,0.0095,-0.0017,-0.0026,-1229,1576,1549,9.2
C8,-0.1126,0.0219,0.2444,-0.0010,0.0024,0.0027,1468,-1952,-1847,5.6
C9,-0.0515,-0.0241,0.3588,0.0041,0.0046,-0.0010,-277,-1131,29,3.2
C10,-0.0365,0.0598,0.4646,0.0076,0.0043,-0.0047,284,865,2141,2.1
C11,-0.0819,0.1959,0.4636,0.0066,0.0086,0.0015,147,-4612,-1715,20.6
C12,-0.1484,0.2261,0.3501,-0.0043,-0.0081,0.0062,-136,4635,-1511,23.2
C13,-0.1507,0.1505,0.2318,0.0051,-0.0004,-0.0009,-496,163,1682,2.1
N14,0.1408,-0.1075,-0.3104,0.0032,-0.0017,-0.0025,-1666,800,349,3.8
C15,0.0620,-0.2143,-0.3645,-0.0069,0.0020,0.0081,4735,-3144,-1552,25.8
C16,0.2471,-0.1525,-0.2269,0.0024,0.0032,-0.0038,-3032,-2456,1617,10.6
H17,0.1611,0.2608,-0.0604,0.0007,0.0006,0.0002,-910,-1451,-578,0.8
H18,0.0501,0.1304,-0.0044,0.0000,0.0041,-0.0063,-1422,-921,1920,7.9
H19,0.1771,0.1571,-0.2694,0.0037,0.0037,0.0090,-701,-666,575,-0.1
H20,-0.0304,0.0108,-0.3055,0.0035,0.0053,0.0028,-482,-98,-979,2.5
H21,0.0337,-0.0912,-0.0486,-0.0029,0.0018,-0.0061,758,-298,1909,7.2
H22,-0.2188,-0.0233,-0.1792,-0.0027,0.0028,-0.0021,126,-35,-190,0.0
H23,-0.2989,-0.0137,0.0535,0.0024,-0.0011,0.0000,-1787,237,945,2.3
H24,-0.0287,-0.1307,0.3588,-0.0065,0.0007,-0.0048,277,345,321,1.5
H25,0.0038,0.0214,0.5587,0.0043,0.0034,-0.0022,93,30,-400,-0.7
H26,-0.0788,0.2519,0.5483,0.0007,-0.0008,0.0006,169,1625,1903,0.0
H27,-0.1742,0.3383,0.3435,0.0042,0.0018,0.0066,-161,-1814,-199,2.6
H28,-0.1873,0.1853,0.1409,0.0099,-0.0029,0.0008,-632,755,-1161,4.7
H29,0.0173,-0.2846,-0.2955,-0.0045,-0.0002,0.0052,-47,-33,357,-1.0
H30,0.1387,-0.2748,-0.4401,-0.0018,-0.0023,-0.0077,-1640,887,2051,7.4
H31,-0.0018,-0.1823,-0.4358,0.0063,-0.0049,0.0033,-2493,1414,-1738,14.2
H32,0.3101,-0.2098,-0.2838,-0.0080,-0.0029,0.0012,1882,-1058,-1278,6.8
H33,0.2078,-0.2248,-0.1455,-0.0010,0.0020,0.0018,407,768,-862,0.2
H34,0.2902,-0.0758,-0.1757,-0.0039,-0.0030,-0.0029,1453,2126,986,7.5

Sum of the work: 319.2 kJ/mol. Energy above the relaxed shape: 320.5 kJ/mol

C#CC[C@H]1COC(=O)[C@H]1C

atom,x (nm),y (nm),z (nm),dx (nm),dy (nm),dz (nm),Fx (kJ/mol/nm),Fy (kJ/mol/nm),Fz (kJ/mol/nm),work (kJ/mol)
C1,0.3401,-0.0635,-0.1310,0.0086,-0.0001,0.0036,-5442,-95,501,22.5
C2,0.2128,-0.0669,-0.1192,-0.0005,0.0017,-0.0072,3917,305,911,4.0
C3,0.0669,-0.0723,-0.0702,-0.0037,-0.0001,0.0104,557,-1322,-3904,21.3
C4,0.0304,0.0024,0.0558,-0.0091,-0.0001,0.0062,1134,-3475,-930,7.9
C5,0.0761,0.1363,0.0411,0.0067,-0.0153,0.0043,-2064,5285,-327,48.0
O6,-0.0522,0.2154,-0.0344,-0.0034,0.0059,-0.0130,1976,-2838,2391,27.3
C7,-0.1559,0.1315,-0.0009,-0.0004,0.0023,-0.0030,2859,-472,588,2.0
O8,-0.2615,0.1549,-0.0408,0.0042,-0.0008,-0.0047,-4345,719,-1336,6.3
C9,-0.1221,0.0044,0.0830,-0.0118,-0.0029,0.0024,1868,593,-2984,15.5
C10,-0.2087,-0.1206,0.0479,-0.0138,-0.0053,-0.0038,11047,993,-4567,70.2
H11,0.4452,-0.0589,-0.1473,0.0098,0.0010,0.0088,-76,-25,-111,0.9
H12,0.0433,-0.1802,-0.0721,0.0048,-0.0042,0.0003,105,291,734,0.2
H13,0.0074,-0.0437,-0.1631,-0.0069,-0.0159,0.0000,429,357,1162,4.3
H14,0.0969,-0.0484,0.1278,0.0000,-0.0065,-0.0030,-707,241,513,1.6
H15,0.0906,0.1948,0.1317,0.0042,-0.0030,-0.0024,-445,-200,333,1.0
H16,0.1547,0.1703,-0.0211,0.0018,-0.0034,0.0080,814,-715,-886,1.6
H17,-0.1162,0.0371,0.1786,0.0054,0.0023,-0.0074,-1008,673,3297,14.1
H18,-0.1663,-0.1993,0.0994,-0.0052,0.0011,-0.0112,669,-1796,1061,8.7
H19,-0.1779,-0.1328,-0.0621,0.0136,0.0093,-0.0084,-1658,-186,1418,18.1
H20,-0.2928,-0.1025,0.0765,0.0060,-0.0078,-0.0001,-9631,1665,2137,35.5

Sum of the work: 310.9 kJ/mol. Energy above the relaxed shape: 304.5 kJ/mol

N#CC[C@H](O)c1ccco1

atom,x (nm),y (nm),z (nm),dx (nm),dy (nm),dz (nm),Fx (kJ/mol/nm),Fy (kJ/mol/nm),Fz (kJ/mol/nm),work (kJ/mol)
N1,0.1375,0.0231,0.2781,0.0037,0.0008,-0.0045,4886,-1097,2233,-3.6
C2,0.0365,0.0438,0.2361,0.0054,0.0002,0.0024,-6032,1878,-3516,20.3
C3,-0.0970,0.0700,0.1682,0.0013,0.0087,-0.0001,611,-6414,2516,27.6
C4,-0.1159,-0.0238,0.0430,-0.0022,0.0155,-0.0102,-2736,-4367,7557,69.4
O5,-0.0993,-0.1736,0.1120,0.0040,-0.0015,0.0135,-15444,5660,-4208,63.5
C6,-0.0190,-0.0100,-0.0493,-0.0031,0.0030,0.0073,4472,-2101,-4750,27.4
C7,0.0651,-0.0991,-0.1245,0.0025,-0.0047,0.0066,-1865,12608,839,29.2
C8,0.1308,-0.0117,-0.2156,-0.0026,-0.0028,0.0063,-5092,3133,5094,-18.3
C9,0.0831,0.1178,-0.1892,-0.0090,0.0007,0.0059,2390,-2091,-1558,16.1
O10,0.0005,0.1164,-0.0873,-0.0001,-0.0006,0.0067,-775,1002,261,-0.6
H11,-0.1703,0.0305,0.2461,0.0070,-0.0135,0.0049,494,1088,-1194,8.5
H12,-0.1121,0.1580,0.1284,-0.0058,-0.0052,-0.0023,-526,4998,-874,10.5
H13,-0.2248,-0.0282,0.0226,-0.0093,0.0012,0.0074,804,123,-460,5.4
H14,-0.0232,-0.1923,0.1265,-0.0095,-0.0068,-0.0045,14547,-2845,2435,64.9
H15,0.0668,-0.1892,-0.1276,-0.0015,0.0122,-0.0045,100,-10339,186,63.6
H16,0.1933,-0.0322,-0.2835,-0.0120,0.0055,0.0129,4455,-1599,-4790,62.0
H17,0.1156,0.2091,-0.2349,-0.0011,-0.0041,0.0011,-290,362,229,0.5

Sum of the work: 446.4 kJ/mol. Energy above the relaxed shape: 428.5 kJ/mol

C=C(C)[C@H]1N[C@@H]1OC

atom,x (nm),y (nm),z (nm),dx (nm),dy (nm),dz (nm),Fx (kJ/mol/nm),Fy (kJ/mol/nm),Fz (kJ/mol/nm),work (kJ/mol)
C1,0.0159,-0.2179,0.1286,0.0000,0.0000,0.0000,8,43,-12,0.0
C2,-0.0024,-0.0865,0.1424,0.0000,0.0000,0.0000,-19,-52,20,0.0
C3,-0.0831,-0.0255,0.2531,0.0000,0.0000,0.0000,6,22,-7,0.0
C4,0.0542,0.0108,0.0456,0.0000,0.0000,0.0000,-7,-9,-45,0.0
N5,0.1194,-0.0425,-0.0763,0.0000,0.0000,0.0000,-8,4,12,0.0
C6,-0.0060,0.0321,-0.0870,0.0000,0.0000,0.0000,21,-62,-3,0.0
O7,-0.0034,0.1606,-0.1375,0.0000,0.0000,0.0000,-12,201,-193,0.0
C8,-0.0072,0.1606,-0.2794,0.0000,0.0000,0.0000,32,3241,-823,0.0
H9,0.0748,-0.2565,0.0467,0.0000,0.0000,0.0000,-1,-2,2,0.0
H10,-0.0276,-0.2875,0.1989,0.0000,0.0000,0.0000,-3,-1,5,0.0
H11,-0.1658,0.0331,0.2125,0.0000,0.0000,0.0000,1,-2,4,0.0
H12,-0.0221,0.0427,0.3125,0.0000,0.0000,0.0000,-3,-6,-2,0.0
H13,-0.1237,-0.1018,0.3190,0.0000,0.0000,0.0000,3,-6,1,0.0
H14,0.0978,0.1003,0.0885,0.0000,0.0000,0.0000,7,16,8,0.0
H15,0.1952,0.0201,-0.1014,0.0000,0.0000,0.0000,6,0,-3,0.0
H16,-0.0910,-0.0277,-0.1181,0.0000,0.0000,0.0000,-9,-8,-5,0.0
H17,-0.0978,0.1117,-0.3159,0.0000,0.0000,0.0000,-25,188,-30,0.0
H18,-0.0067,0.2851,-0.3174,0.0000,0.0207,-0.0063,-19,-3753,1115,42.4
H19,0.0798,0.1093,-0.3209,0.0000,0.0000,0.0000,25,186,-43,0.0

Sum of the work: 42.4 kJ/mol. Energy above the relaxed shape: 51.9 kJ/mol